**Electron affinities of radicals, computed (gas phase, 298.15 K, machine-learned potential, ±3 kJ/mol)**

{"radical": "[NH]S(=O)(=O)Cc1c(O)ncnc1CC(=O)O", "anion": "[NH-]S(=O)(=O)Cc1c(O)ncnc1CC(=O)O", "electron_affinity_kj_per_mol": 370.2}
{"radical": "NS(=O)(=O)[CH]c1c(O)ncnc1CC(=O)O", "anion": "NS(=O)(=O)[CH-]c1c(O)ncnc1CC(=O)O", "electron_affinity_kj_per_mol": 269.9}
{"radical": "NS(=O)(=O)Cc1c([O])ncnc1CC(=O)O", "anion": "NS(=O)(=O)Cc1c([O-])ncnc1CC(=O)O", "electron_affinity_kj_per_mol": 405.9}
{"radical": "NS(=O)(=O)Cc1c(O)ncnc1[CH]C(=O)O", "anion": "NS(=O)(=O)Cc1c(O)ncnc1[CH-]C(=O)O", "electron_affinity_kj_per_mol": 290.3}
{"radical": "NS(=O)(=O)Cc1c(O)ncnc1CC([O])=O", "anion": "NS(=O)(=O)Cc1c(O)ncnc1CC(=O)[O-]", "electron_affinity_kj_per_mol": 424.4}
{"radical": "[NH]S(=O)(=O)c1[nH]nnc1C(=O)O", "anion": "[NH-]S(=O)(=O)c1[nH]nnc1C(=O)O", "electron_affinity_kj_per_mol": 447.4}
{"radical": "NS(=O)(=O)C1=C(C(=O)O)N=N[N]1", "anion": "NS(=O)(=O)c1[n-]nnc1C(=O)O", "electron_affinity_kj_per_mol": 496.7}
{"radical": "NS(=O)(=O)c1[nH]nnc1C([O])=O", "anion": "NS(=O)(=O)c1[nH]nnc1C(=O)[O-]", "electron_affinity_kj_per_mol": 450.0}
{"radical": "[NH]S(=O)(=O)c1c(O)cccc1OC(F)(F)F", "anion": "[NH-]S(=O)(=O)c1c(O)cccc1OC(F)(F)F", "electron_affinity_kj_per_mol": 397.3}
{"radical": "NS(=O)(=O)c1c([O])cccc1OC(F)(F)F", "anion": "NS(=O)(=O)c1c([O-])cccc1OC(F)(F)F", "electron_affinity_kj_per_mol": 348.0}
{"radical": "[NH]S(=O)(=O)c1c(O)cnc2c(OC(F)(F)F)c(S)c(O)cc12", "anion": "[NH-]S(=O)(=O)c1c(O)cnc2c(OC(F)(F)F)c(S)c(O)cc12", "electron_affinity_kj_per_mol": 428.9}
{"radical": "NS(=O)(=O)c1c([O])cnc2c(OC(F)(F)F)c(S)c(O)cc12", "anion": "NS(=O)(=O)c1c([O-])cnc2c(OC(F)(F)F)c(S)c(O)cc12", "electron_affinity_kj_per_mol": 369.9}
{"radical": "NS(=O)(=O)c1c(O)cnc2c(OC(F)(F)F)c([S])c(O)cc12", "anion": "NS(=O)(=O)c1c(O)cnc2c(OC(F)(F)F)c([S-])c(O)cc12", "electron_affinity_kj_per_mol": 333.3}
{"radical": "NS(=O)(=O)c1c(O)cnc2c(OC(F)(F)F)c(S)c([O])cc12", "anion": "NS(=O)(=O)c1c(O)cnc2c(OC(F)(F)F)c(S)c([O-])cc12", "electron_affinity_kj_per_mol": 342.1}
{"radical": "[NH]S(=O)(=O)c1cc(C(F)(F)F)ncc1C(O)=NO", "anion": "[NH-]S(=O)(=O)c1cc(C(F)(F)F)ncc1C(O)=NO", "electron_affinity_kj_per_mol": 464.9}
{"radical": "NS(=O)(=O)c1cc(C(F)(F)F)ncc1C([O])=NO", "anion": "NS(=O)(=O)c1cc(C(F)(F)F)ncc1C([O-])=NO", "electron_affinity_kj_per_mol": 356.6}
{"radical": "NS(=O)(=O)c1cc(C(F)(F)F)ncc1C(O)=N[O]", "anion": "NS(=O)(=O)c1cc(C(F)(F)F)ncc1C(O)=N[O-]", "electron_affinity_kj_per_mol": 338.4}
{"radical": "[NH]S(=O)(=O)c1cc2nnoc2cn1", "anion": "[NH-]S(=O)(=O)c1cc2nnoc2cn1", "electron_affinity_kj_per_mol": 365.6}